Isomers of C5H5F3N2 (computed, gas phase, 298.15 K, ±0.2 kcal/mol)

| isomer | ΔH relative to the lowest isomer listed (kcal/mol) |
| --- | --- |
| N#CC[N@@]1C[C@H]1C(F)(F)F | 4.4 |
| N#CC[N@@]1C[C@@H]1C(F)(F)F | 0.0 |